Tautomers, computed (isolated molecules, 298.15 K, ±0.6 kcal/mol)

tautomer A: tautomer B, ΔH (A to B) (kcal/mol), ΔG (A to B) (kcal/mol)
CCc1nc2cc(SC)ccc2[nH]1: CCc1nc2ccc(SC)cc2[nH]1, 0.0, -0.2
CC=C1Nc2ccc(SC)cc2N1: CCc1nc2ccc(SC)cc2[nH]1, -20.6, -19.6
CC=C1Nc2ccc([N+](=O)[O-])cc2N1: CCc1nc2ccc([N+](=O)[O-])cc2[nH]1, -19.7, -18.5
CCc1nc2cc([N+](=O)[O-])ccc2[nH]1: CCc1nc2ccc([N+](=O)[O-])cc2[nH]1, -0.1, -0.2
CC=C1Nc2ccccc2N1: CCc1nc2ccccc2[nH]1, -20.6, -19.8